Deprotonation enthalpies (computed, gas phase, 298.15 K, machine-learned potential, ±0.019 eV)

[N-]=[N+]=NCC(N)=O:

ion formed: atom | deprotonation enthalpy (eV)
[N-]=[N+]=NCC([NH-])=O: N | 15.245
[N-]=[N+]=N[CH-]C(N)=O: C | 15.654

[N-]=[N+]=NCC=O:

[N-]=[N+]=N[CH-]C=O: C | 15.154